A distorted molecule: computed positions (Å) and forces (meV/Å, ±9); atoms in the order of the SMILES, hydrogens last

C=CCc1cc(C(=O)O)n[nH]1

Energy above the relaxed shape: 1676 meV

{"atoms": ["C", "C", "C", "C", "C", "C", "C", "O", "O", "N", "N", "H", "H", "H", "H", "H", "H", "H", "H"],
 "positions": [[-0.806, -2.002, -2.796], [0.058, -1.745, -1.902], [-0.249, -1.774, -0.328], [-0.007, -0.386, 0.184], [0.427, -0.008, 1.554], [0.441, 1.387, 1.462], [0.771, 2.319, 2.585], [1.144, 2.032, 3.58], [0.539, 3.708, 2.168], [-0.119, 1.89, 0.299], [-0.35, 0.751, -0.471], [-1.867, -2.05, -2.513], [-0.501, -2.025, -3.827], [1.175, -1.605, -2.076], [0.405, -2.408, 0.134], [-1.32, -2.063, -0.269], [0.841, -0.572, 2.364], [0.16, 3.67, 1.288], [-0.697, 0.781, -1.391]],
 "forces": [[-2934.0, -46.0, -2411.0], [4411.0, 93.0, 5119.0], [-1831.0, 2665.0, -4052.0], [81.0, 89.0, 3414.0], [-311.0, 466.0, -4074.0], [-1729.0, 530.0, -1061.0], [-3940.0, 4753.0, -10647.0], [3452.0, -2359.0, 9252.0], [617.0, -2063.0, 1475.0], [870.0, -1824.0, 200.0], [1335.0, 254.0, 3438.0], [483.0, -362.0, -433.0], [-322.0, -63.0, -329.0], [-1627.0, -174.0, -192.0], [1324.0, -1842.0, 1203.0], [706.0, 18.0, 479.0], [-102.0, -419.0, -50.0], [-83.0, -111.0, -331.0], [-401.0, 394.0, -999.0]]}